# Computed bonds broken and formed (gas phase, 298.15 K, bond dissociation enthalpies in kJ/mol, from a machine-learned potential, ±1.9 kJ/mol)

CSCC=CN + hydrogen bromide, Br → CSCC=CBr + ammonia, N: ΔH 6.4 kJ/mol
  broken: C-N in CSCC=CN 430.1, Br-H in hydrogen bromide, Br 364.7
  formed: C-Br in CSCC=CBr 339.8, N-H in ammonia, N 448.6

CSCC=CO + chloromethane, CCl → methane, C + OC=CCSCCl: ΔH -7.8 kJ/mol
  broken: H-C in CSCC=CO 400.8, C-Cl in chloromethane, CCl 349.7
  formed: H-C in methane, C 438.0, C-Cl in OC=CCSCCl 320.3